Isomers, calculated (isolated molecules, 298.15 K):

C10H16F3N3O2 (±0.3 kcal/mol):

isomer	enthalpy above the lowest of these (kcal/mol)
N[C@H]1NCN(C=O)[C@@H]2CCCC[C@]12OC(F)(F)F	0.0
N[C@H]1NCN(C=O)[C@@H]2CCCC[C@@]12OC(F)(F)F	2.6
N[C@H]1NCN(C=O)[C@H]2CCCC[C@]12OC(F)(F)F	3.7
N[C@H]1NCN(C=O)[C@H]2CCCC[C@@]12OC(F)(F)F	7.5

C7H7F2NO2S (±0.6 kcal/mol):

isomer	enthalpy above the lowest of these (kcal/mol)
CS(=O)(=O)Cc1cnc(F)cc1F	0.0
O=S(=O)(NCF)c1cccc(F)c1	2.2
CS(=O)(=O)c1ncccc1C(F)F	6.2

C6H13NOSSi (±0.5 kcal/mol):

isomer	enthalpy above the lowest of these (kcal/mol)
C[Si](C)(C)C[C@](O)(S)C#N	0.0
C=C[C@H](N/C=C/[SiH3])[S@@](C)=O	63.3